Isomers (computed, isolated molecules, 298.15 K)

C8H15NSi (±1.9 kJ/mol)

isomer	ΔH relative to the lowest isomer listed (kJ/mol)
C[Si](C)(C)N1C=CC=CC1	0.0
C[Si](C)(C)C1C=CNC=C1	49.8
CN(C)[C@@H]1C=C[C@@H]([SiH3])C=C1	228.5

C15H24N2OS3 (±1.3 kJ/mol)

isomer	ΔH relative to the lowest isomer listed (kJ/mol)
CC(C)(C)c1[nH]cnc1CO[C@]12SCCC[C@@H]1SC[C@@H]2S	0.0
CC(C)(C)c1[nH]cnc1CO[C@]12SCCC[C@H]1SC[C@@H]2S	0.6
CC(C)(C)c1[nH]cnc1CO[C@]12SCCC[C@@H]1SC[C@H]2S	1.2
CC(C)(C)c1[nH]cnc1CO[C@]12SCCC[C@H]1SC[C@H]2S	4.3

C15H17BBrNO4S (±1.4 kJ/mol)

isomer	ΔH relative to the lowest isomer listed (kJ/mol)
OCCc1cc(CBr)sc1/C=N/[C@H]1C[C@@H](B(O)O)c2cocc21	0.0
OCCc1cc(CBr)sc1/C=N/[C@H]1C[C@H](B(O)O)c2cocc21	8.5
OCCc1cc(CBr)sc1/C=N\[C@H]1C[C@@H](B(O)O)c2cocc21	31.6
OCCc1cc(CBr)sc1/C=N\[C@H]1C[C@H](B(O)O)c2cocc21	38.5

C12H12F2N4O2 (±1.3 kJ/mol)

isomer	ΔH relative to the lowest isomer listed (kJ/mol)
CC(=O)NCNc1cn(C=O)c(C(F)F)c1/C=C\C#N	0.0
CC(=O)NCNc1cn(C=O)c(C(F)F)c1/C=C/C#N	5.7

C13H23OPSi (±1.1 kJ/mol)

isomer	ΔH relative to the lowest isomer listed (kJ/mol)
C[P@](C[Si](C)(C)C)[C@H]1CCc2ccoc2C1	0.0
C[P@](C[Si](C)(C)C)[C@@H]1CCc2ccoc2C1	0.9

C8H15NO4Si (±3 kJ/mol)

isomer	ΔH relative to the lowest isomer listed (kJ/mol)
C[Si](C)(C)CC(=O)OC(=O)CC(N)=O	0.0
C[Si](C)(C)/C=N\OC(=O)CCC(=O)O	195.9
COC(=O)CC(=O)O/N=C/[Si](C)(C)C	248.4
C=C[C@H](OC(=O)C[Si](C)(C)C)[N+](=O)[O-]	386.5